Computed tautomers (isolated molecules, 298.15 K, ±0.6 kcal/mol):

| tautomer A | tautomer B | ΔH (A to B) (kcal/mol) | ΔG (A to B) (kcal/mol) |
| --- | --- | --- | --- |
| COc1nc2ccc(C#N)cc2[nH]1 | COc1nc2cc(C#N)ccc2[nH]1 | 0.1 | 0.1 |